**Computed enthalpies of homolysis (gas phase, 298.15 K, ±2 kJ/mol)**

C=CCNC(=O)CN=[N+]=[N-]

| bond | radicals formed | enthalpy of homolysis (kJ/mol) |
| --- | --- | --- |
| C-H | [CH]=CCNC(=O)CN=[N+]=[N-] + [H] (hydrogen atom) | 465 |
| N-H | C=CC[N]C(=O)CN=[N+]=[N-] + [H] (hydrogen atom) | 459 |
| C-H | C=[C]CNC(=O)CN=[N+]=[N-] + [H] (hydrogen atom) | 457 |
| C-N | C=CC[NH] + [N-]=[N+]=NC[C]=O | 413 |
| C-C | [CH]=C (vinyl radical) + [CH2]NC(=O)CN=[N+]=[N-] | 392 |
| C-H | C=CCNC(=O)[CH]N=[N+]=[N-] + [H] (hydrogen atom) | 361 |
| C-N | [CH2]C=C (allyl radical) + [N-]=[N+]=NCC([NH])=O | 349 |
| C-H | C=C[CH]NC(=O)CN=[N+]=[N-] + [H] (hydrogen atom) | 332 |
| C-C | C=CCN[C]=O + [CH2]N=[N+]=[N-] | 331 |
| C-N | [CH2]C(=O)NCC=C + [N]=[N+]=[N-] | 287 |

C=CCNC(=O)COC

| bond | radicals formed | enthalpy of homolysis (kJ/mol) |
| --- | --- | --- |
| N-H | C=CC[N]C(=O)COC + [H] (hydrogen atom) | 466 |
| C-H | [CH]=CCNC(=O)COC + [H] (hydrogen atom) | 465 |
| C-H | C=[C]CNC(=O)COC + [H] (hydrogen atom) | 456 |
| C-N | C=CC[NH] + COC[C]=O | 416 |
| C-H | [CH2]OCC(=O)NCC=C + [H] (hydrogen atom) | 406 |
| C-C | [CH]=C (vinyl radical) + [CH2]NC(=O)COC | 391 |
| C-H | C=CCNC(=O)[CH]OC + [H] (hydrogen atom) | 374 |
| C-C | C=CCN[C]=O + [CH2]OC | 357 |
| C-N | [CH2]C=C (allyl radical) + COCC([NH])=O | 353 |
| C-O | C=CCNC(=O)C[O] + [CH3] (methyl radical) | 350 |
| C-O | [CH2]C(=O)NCC=C + C[O] (methoxy radical) | 348 |
| C-H | C=C[CH]NC(=O)COC + [H] (hydrogen atom) | 334 |

C=CCNC(=O)COS(=O)(=O)O

| bond | radicals formed | enthalpy of homolysis (kJ/mol) |
| --- | --- | --- |
| O-H | C=CCNC(=O)COS([O])(=O)=O + [H] (hydrogen atom) | 477 |
| C-H | [CH]=CCNC(=O)COS(=O)(=O)O + [H] (hydrogen atom) | 467 |
| N-H | C=CC[N]C(=O)COS(=O)(=O)O + [H] (hydrogen atom) | 461 |
| C-H | C=[C]CNC(=O)COS(=O)(=O)O + [H] (hydrogen atom) | 456 |
| C-N | C=CC[NH] + O=[C]COS(=O)(=O)O | 432 |
| O-S | C=CCNC(=O)CO[S](=O)=O + [OH] (hydroxyl radical) | 411 |
| C-C | [CH]=C (vinyl radical) + [CH2]NC(=O)COS(=O)(=O)O | 398 |
| C-H | C=CCNC(=O)[CH]OS(=O)(=O)O + [H] (hydrogen atom) | 390 |
| C-C | C=CCN[C]=O + [CH2]OS(=O)(=O)O | 389 |
| C-O | [CH2]C(=O)NCC=C + [O]S(=O)(=O)O | 377 |
| O-S | C=CCNC(=O)C[O] + O=[S](=O)O | 363 |
| C-N | [CH2]C=C (allyl radical) + [NH]C(=O)COS(=O)(=O)O | 357 |
| C-H | C=C[CH]NC(=O)COS(=O)(=O)O + [H] (hydrogen atom) | 339 |

C=CCNC(=O)COc1ccccc1

| bond | radicals formed | enthalpy of homolysis (kJ/mol) |
| --- | --- | --- |
| C-H | C=CCNC(=O)COc1cc[c]cc1 + [H] (hydrogen atom) | 476 |
| C-H | C=CCNC(=O)COc1[c]cccc1 + [H] (hydrogen atom) | 473 |
| C-H | C=CCNC(=O)COc1c[c]ccc1 + [H] (hydrogen atom) | 472 |
| C-H | [CH]=CCNC(=O)COc1ccccc1 + [H] (hydrogen atom) | 467 |
| N-H | C=CC[N]C(=O)COc1ccccc1 + [H] (hydrogen atom) | 464 |
| C-H | C=[C]CNC(=O)COc1ccccc1 + [H] (hydrogen atom) | 456 |
| C-O | C=CCNC(=O)C[O] + [c]1ccccc1 (phenyl radical) | 426 |
| C-N | C=CC[NH] + O=[C]COc1ccccc1 | 423 |
| C-C | [CH]=C (vinyl radical) + [CH2]NC(=O)COc1ccccc1 | 396 |
| C-H | C=CCNC(=O)[CH]Oc1ccccc1 + [H] (hydrogen atom) | 385 |
| C-C | C=CCN[C]=O + [CH2]Oc1ccccc1 | 364 |
| C-N | [CH2]C=C (allyl radical) + [NH]C(=O)COc1ccccc1 | 358 |
| C-H | C=C[CH]NC(=O)COc1ccccc1 + [H] (hydrogen atom) | 335 |
| C-O | [CH2]C(=O)NCC=C + [O]c1ccccc1 (phenoxy radical) | 271 |

C=CCNC(=O)CP(C)(C)=O

| bond | radicals formed | enthalpy of homolysis (kJ/mol) |
| --- | --- | --- |
| N-H | C=CC[N]C(=O)CP(C)(C)=O + [H] (hydrogen atom) | 465 |
| C-H | [CH]=CCNC(=O)CP(C)(C)=O + [H] (hydrogen atom) | 465 |
| C-H | C=[C]CNC(=O)CP(C)(C)=O + [H] (hydrogen atom) | 456 |
| C-H | [CH2]P(C)(=O)CC(=O)NCC=C + [H] (hydrogen atom) | 431 |
| C-N | C=CC[NH] + CP(C)(=O)C[C]=O | 425 |
| C-H | C=CCNC(=O)[CH]P(C)(C)=O + [H] (hydrogen atom) | 407 |
| C-C | [CH]=C (vinyl radical) + [CH2]NC(=O)CP(C)(C)=O | 390 |
| C-C | C=CCN[C]=O + [CH2]P(C)(C)=O | 385 |
| C-P | C=CCNC(=O)C[P](C)=O + [CH3] (methyl radical) | 366 |
| C-P | [CH2]C(=O)NCC=C + C[P](C)=O | 360 |
| C-N | [CH2]C=C (allyl radical) + CP(C)(=O)CC([NH])=O | 348 |
| C-H | C=C[CH]NC(=O)CP(C)(C)=O + [H] (hydrogen atom) | 329 |

C=CCNC(=O)CSC

| bond | radicals formed | enthalpy of homolysis (kJ/mol) |
| --- | --- | --- |
| C-H | [CH]=CCNC(=O)CSC + [H] (hydrogen atom) | 464 |
| C-H | C=[C]CNC(=O)CSC + [H] (hydrogen atom) | 456 |
| N-H | C=CC[N]C(=O)CSC + [H] (hydrogen atom) | 456 |
| C-N | C=CC[NH] + CSC[C]=O | 413 |
| C-H | [CH2]SCC(=O)NCC=C + [H] (hydrogen atom) | 397 |
| C-C | [CH]=C (vinyl radical) + [CH2]NC(=O)CSC | 391 |
| C-H | C=CCNC(=O)[CH]SC + [H] (hydrogen atom) | 374 |
| C-N | [CH2]C=C (allyl radical) + CSCC([NH])=O | 345 |
| C-C | C=CCN[C]=O + [CH2]SC | 341 |
| C-H | C=C[CH]NC(=O)CSC + [H] (hydrogen atom) | 330 |
| C-S | C=CCNC(=O)C[S] + [CH3] (methyl radical) | 312 |
| C-S | [CH2]C(=O)NCC=C + C[S] | 297 |

C=CCNC(=O)Cc1ccccc1

| bond | radicals formed | enthalpy of homolysis (kJ/mol) |
| --- | --- | --- |
| C-H | C=CCNC(=O)Cc1cc[c]cc1 + [H] (hydrogen atom) | 473 |
| C-H | C=CCNC(=O)Cc1c[c]ccc1 + [H] (hydrogen atom) | 472 |
| C-H | C=CCNC(=O)Cc1[c]cccc1 + [H] (hydrogen atom) | 472 |
| C-H | [CH]=CCNC(=O)Cc1ccccc1 + [H] (hydrogen atom) | 468 |
| C-H | C=[C]CNC(=O)Cc1ccccc1 + [H] (hydrogen atom) | 456 |
| N-H | C=CC[N]C(=O)Cc1ccccc1 + [H] (hydrogen atom) | 454 |
| C-C | [CH2]C(=O)NCC=C + [c]1ccccc1 (phenyl radical) | 420 |
| C-N | C=CC[NH] + O=[C]Cc1ccccc1 | 412 |
| C-C | [CH]=C (vinyl radical) + [CH2]NC(=O)Cc1ccccc1 | 392 |
| C-H | C=CCNC(=O)[CH]c1ccccc1 + [H] (hydrogen atom) | 362 |
| C-N | [CH2]C=C (allyl radical) + [NH]C(=O)Cc1ccccc1 | 344 |
| C-H | C=C[CH]NC(=O)Cc1ccccc1 + [H] (hydrogen atom) | 330 |
| C-C | C=CCN[C]=O + [CH2]c1ccccc1 (benzyl radical) | 320 |

CC#CCC(=O)NCF

| bond | radicals formed | enthalpy of homolysis (kJ/mol) |
| --- | --- | --- |
| C-C | [CH3] (methyl radical) + [C]#CCC(=O)NCF | 529 |
| C-C | [C]#CC + [CH2]C(=O)NCF | 509 |
| N-H | CC#CCC(=O)[N]CF + [H] (hydrogen atom) | 467 |
| C-F | [CH2]NC(=O)CC#CC + [F] (fluorine atom) | 455 |
| C-N | CC#CCC([NH])=O + [CH2]F | 433 |
| C-H | CC#CCC(=O)N[CH]F + [H] (hydrogen atom) | 413 |
| C-N | CC#CC[C]=O + [NH]CF | 411 |
| C-H | [CH2]C#CCC(=O)NCF + [H] (hydrogen atom) | 383 |
| C-H | CC#C[CH]C(=O)NCF + [H] (hydrogen atom) | 357 |
| C-C | [CH2]C#CC + O=[C]NCF | 326 |